Vibrations of c1nnc2c(n1)CCCCO2, C7H9N3O (calculated, gas phase, harmonic)

Frequencies (harmonic, cm-1): 86, 108, 212, 258, 315, 341, 357, 444, 481, 539, 556, 613, 649, 725, 820, 837, 845, 871, 939, 965, 976, 986, 1041, 1100, 1109, 1121, 1172, 1195, 1221, 1266, 1276, 1300, 1322, 1369, 1379, 1387, 1409, 1422, 1459, 1474, 1484, 1496, 1514, 1578, 1585, 3032, 3034, 3037, 3039, 3083, 3091, 3118, 3123, 3211
Zero-point energy: 102.0 kcal/mol
Entropy at 298.15 K (vibrations below 60 cm^-1 counted as 60): 378.9 J/(mol K)
Rotational constants (GHz): 2.289, 0.989, 0.740